Bonds broken and formed, calculated (gas phase, 298.15 K, bond dissociation enthalpies in kJ/mol, from a machine-learned potential, ±2 kJ/mol)

CSCOC(=O)NCF + OO -> CSCOC(=O)O + ONCF: ΔH -99 kJ/mol
  broken: C-N in CSCOC(=O)NCF 421, O-O in OO 210
  formed: C-O in CSCOC(=O)O 464, N-O in ONCF 266